# Computed electron affinities of radicals (isolated molecules, 298.15 K, ±2 kJ/mol)

radical	anion	electron affinity (kJ/mol)
[NH]CC1CC(=O)N(C2CC2)C1	[NH-]CC1CC(=O)N(C2CC2)C1	113
NCC1[CH]C(=O)N(C2CC2)C1	NCC1[CH-]C(=O)N(C2CC2)C1	159
C=CC1CC1c1ccc([NH])cc1	C=CC1CC1c1ccc([NH-])cc1	162
C[C](CCBr)C(C)=O	CC(=O)[C-](C)CCBr	180
CC(C)(C)C1CC(O)CC[C]1C(=O)O	CC(C)(C)C1CC(O)CC[C-]1C(=O)O	190
[CH2]C(=O)C(C)CCBr	[CH2-]C(=O)C(C)CCBr	207
CC(C)(C)C1CC([O])CCC1C(=O)O	CC(C)(C)C1CC([O-])CCC1C(=O)O	213
[CH2]C(=O)ON1CCC(Cl)CC1=O	[CH2-]C(=O)ON1CCC(Cl)CC1=O	224
Cc1ccc2cccc(C([NH])=O)c2c1	Cc1ccc2cccc(C([NH-])=O)c2c1	296
CC(C)(C)C1CC(O)CCC1C([O])=O	CC(C)(C)C1CC(O)CCC1C(=O)[O-]	366